# Calculated electron affinities of radicals (isolated molecules, 298.15 K, ±2 kJ/mol)

radical,anion,electron affinity (kJ/mol)
[O]C(=O)CC(O)CO,O=C([O-])CC(O)CO,394
O=C(O)[CH]C(O)CO,O=C(O)[CH-]C(O)CO,233
[NH]C(=O)CC=CC(=O)CC(N)=O,[NH-]C(=O)CC=CC(=O)CC(N)=O,354
NC(=O)[CH]C=CC(=O)CC(N)=O,NC(=O)[CH-]C=CC(=O)CC(N)=O,274
NC(=O)[CH]C(=O)C=CCC(N)=O,NC(=O)[CH-]C(=O)C=CCC(N)=O,313
[NH]C(=O)CC(=O)C=CCC(N)=O,[NH-]C(=O)CC(=O)C=CCC(N)=O,371
[O]P(=O)(O)OCF,O=P([O-])(O)OCF,450